Distorted molecules, calculated positions (Å) and forces (meV/Å, ±9). Atoms in the order of the SMILES, hydrogens last

O=C(O)c1cc(Cc2ccccc2)no1:

Energy above the relaxed shape: 684 meV

| atom | x (Å) | y (Å) | z (Å) | Fx (meV/Å) | Fy (meV/Å) | Fz (meV/Å) |
| --- | --- | --- | --- | --- | --- | --- |
| O1 | -3.858 | -1.900 | -1.153 | 931 | -104 | 520 |
| C2 | -2.951 | -2.629 | -0.797 | -2142 | -532 | -1092 |
| O3 | -3.182 | -3.942 | -0.526 | 2408 | 757 | 392 |
| C4 | -1.553 | -2.216 | -0.783 | 822 | -1860 | 1337 |
| C5 | -0.950 | -1.046 | -0.986 | -1464 | 2636 | -1514 |
| C6 | 0.406 | -1.248 | -0.814 | 2323 | -1617 | 1233 |
| C7 | 1.589 | -0.280 | -0.889 | -1675 | -687 | 1460 |
| C8 | 1.334 | 0.887 | 0.053 | 214 | 1540 | -2821 |
| C9 | 1.112 | 2.200 | -0.489 | 314 | -3736 | 963 |
| C10 | 0.857 | 3.210 | 0.339 | 61 | 3421 | 1388 |
| C11 | 0.926 | 3.092 | 1.719 | -101 | -2659 | 875 |
| C12 | 1.142 | 1.787 | 2.258 | -356 | 2714 | -500 |
| C13 | 1.335 | 0.753 | 1.391 | 550 | -2948 | 2027 |
| N14 | 0.633 | -2.518 | -0.401 | -582 | 1468 | -644 |
| O15 | -0.607 | -3.124 | -0.379 | -445 | 99 | -279 |
| H16 | -4.101 | -4.122 | -0.592 | -1352 | 132 | -202 |
| H17 | -1.449 | -0.127 | -1.333 | 382 | -660 | 367 |
| H18 | 2.482 | -0.830 | -0.634 | 243 | -142 | 140 |
| H19 | 1.659 | 0.044 | -1.884 | 251 | 643 | -1339 |
| H20 | 1.103 | 2.321 | -1.511 | 28 | 301 | -2078 |
| H21 | 0.730 | 4.224 | -0.041 | -173 | -322 | -157 |
| H22 | 0.737 | 3.877 | 2.412 | -34 | 720 | 64 |
| H23 | 1.164 | 1.649 | 3.316 | 28 | -137 | 422 |
| H24 | 1.524 | -0.262 | 1.836 | -230 | 974 | -562 |

C=C/N=C\C=C\CCl:

Energy above the relaxed shape: 2314 meV

| atom | x (Å) | y (Å) | z (Å) | Fx (meV/Å) | Fy (meV/Å) | Fz (meV/Å) |
| --- | --- | --- | --- | --- | --- | --- |
| C1 | -2.343 | -1.934 | -2.050 | 3810 | -2010 | -1454 |
| C2 | -1.435 | -1.225 | -1.393 | 1839 | 2112 | 1010 |
| N3 | -1.771 | 0.019 | -0.771 | -1582 | -839 | 799 |
| C4 | -1.066 | 0.632 | 0.117 | -589 | 2049 | -1848 |
| C5 | 0.376 | 0.383 | 0.282 | -3721 | 504 | 357 |
| C6 | 1.070 | 1.077 | 1.096 | -853 | 4671 | 5102 |
| C7 | 2.403 | 0.832 | 1.626 | -1184 | 5811 | 1295 |
| Cl8 | 3.442 | 2.284 | 0.999 | -401 | -872 | 584 |
| H9 | -1.980 | -2.747 | -2.718 | 23 | 271 | 1055 |
| H10 | -3.293 | -1.733 | -2.300 | -3318 | 1389 | 95 |
| H11 | -0.324 | -1.431 | -1.333 | -1507 | -571 | -450 |
| H12 | -1.576 | 1.662 | 0.506 | 1561 | -2505 | -561 |
| H13 | 0.711 | -0.515 | 0.008 | 1464 | -3208 | -1726 |
| H14 | 0.422 | 1.971 | 1.698 | 2121 | -2140 | -1839 |
| H15 | 2.551 | 0.803 | 2.694 | -575 | 632 | 395 |
| H16 | 2.882 | 0.065 | 1.321 | 2914 | -5295 | -2816 |

COCn1ccnn1:

Energy above the relaxed shape: 810 meV

| atom | x (Å) | y (Å) | z (Å) | Fx (meV/Å) | Fy (meV/Å) | Fz (meV/Å) |
| --- | --- | --- | --- | --- | --- | --- |
| C1 | 0.871 | -1.934 | -0.448 | -189 | -498 | -2276 |
| O2 | 1.016 | -1.266 | 0.758 | 309 | 216 | -279 |
| C3 | 1.198 | 0.102 | 0.547 | -533 | -190 | 5267 |
| N4 | 0.008 | 0.721 | 0.163 | -793 | 1854 | -1811 |
| C5 | -1.167 | 0.968 | 0.778 | 1324 | -1906 | 1968 |
| C6 | -1.961 | 1.534 | -0.129 | -750 | 86 | 647 |
| N7 | -1.239 | 1.664 | -1.244 | -4047 | 2741 | -2682 |
| N8 | -0.103 | 1.273 | -1.139 | 4231 | -2608 | 1340 |
| H9 | 1.693 | -1.686 | -1.184 | -198 | -718 | 1047 |
| H10 | 0.744 | -2.998 | -0.220 | 458 | 287 | -253 |
| H11 | 0.001 | -1.638 | -1.076 | -78 | 89 | 879 |
| H12 | 1.952 | 0.390 | -0.099 | 1483 | 179 | -1636 |
| H13 | 1.476 | 0.442 | 1.621 | -318 | -152 | -1806 |
| H14 | -1.309 | 0.581 | 1.776 | -201 | 295 | -87 |
| H15 | -2.962 | 1.835 | 0.016 | -698 | 327 | -318 |

FCc1cnco1:

Energy above the relaxed shape: 4274 meV

| atom | x (Å) | y (Å) | z (Å) | Fx (meV/Å) | Fy (meV/Å) | Fz (meV/Å) |
| --- | --- | --- | --- | --- | --- | --- |
| F1 | 0.921 | -2.238 | -0.351 | -1285 | -7555 | -3073 |
| C2 | 1.268 | -1.116 | -0.042 | 3197 | 7633 | 7766 |
| C3 | 0.157 | -0.198 | -0.044 | 78 | 4069 | 1358 |
| C4 | -1.089 | -0.280 | -0.461 | 41 | 1650 | -15 |
| N5 | -1.688 | 1.052 | -0.307 | -17300 | -17424 | -12569 |
| C6 | -0.997 | 1.659 | 0.214 | 18837 | 14714 | 12278 |
| O7 | 0.348 | 1.155 | 0.498 | -1074 | -2611 | -1207 |
| H8 | 1.659 | -1.086 | 1.183 | -1170 | -355 | -2515 |
| H9 | 2.162 | -0.586 | -0.343 | 431 | -736 | -1707 |
| H10 | -1.466 | -1.162 | -0.847 | -1471 | -965 | -891 |
| H11 | -0.988 | 2.664 | 0.487 | -286 | 1580 | 576 |